# Computed conformers (isolated molecules, atoms numbered as in the SMILES, hydrogens last, ±0.4 kJ/mol)

## COC(=O)C/C=C\c1cccc(C(C)(C)C)c1

conformer: shape | relative energy (kJ/mol)
- 1: C1-O2-C3-O4 2°; O2-C3-C5-C6 73°; C3-C5-C6-C7 107°; C6-C7-C8-C9 140°; C11-C12-C13-C14 175° | 0.00
- 2: C1-O2-C3-O4 -1°; O2-C3-C5-C6 -102°; C3-C5-C6-C7 114°; C6-C7-C8-C9 140°; C11-C12-C13-C14 121° | 0.02
- 3: C1-O2-C3-O4 -2°; O2-C3-C5-C6 159°; C3-C5-C6-C7 102°; C6-C7-C8-C9 135°; C11-C12-C13-C14 121° | 0.58
- 4: C1-O2-C3-O4 6°; O2-C3-C5-C6 41°; C3-C5-C6-C7 36°; C6-C7-C8-C9 -139°; C11-C12-C13-C14 -177° | 2.63
- 5: C1-O2-C3-O4 0°; O2-C3-C5-C6 174°; C3-C5-C6-C7 -145°; C6-C7-C8-C9 143°; C11-C12-C13-C14 0° | 3.44

## C[Si](C)(C)C[C@@](N)(C#N)CO

- 1: C1-Si2-C5-C6 162°; Si2-C5-C6-N7 169°; C5-C6-N7-H23 45°; C5-C6-C10-O11 58°; C6-C10-O11-H27 49°; hydrogen bond O11-H···N7 2.30 Å | 0.00
- 2: C1-Si2-C5-C6 -175°; Si2-C5-C6-N7 -59°; C5-C6-N7-H23 -171°; C5-C6-C10-O11 180°; C6-C10-O11-H27 73° | 1.28
- 3: C1-Si2-C5-C6 165°; Si2-C5-C6-N7 171°; C5-C6-N7-H23 44°; C5-C6-C10-O11 169°; C6-C10-O11-H27 -74° | 7.64
- 4: C1-Si2-C5-C6 -51°; Si2-C5-C6-N7 65°; C5-C6-N7-H23 172°; C5-C6-C10-O11 -57°; C6-C10-O11-H27 -71° | 8.60
- 5: C1-Si2-C5-C6 -80°; Si2-C5-C6-N7 172°; C5-C6-N7-H23 63°; C5-C6-C10-O11 175°; C6-C10-O11-H27 178° | 9.13

## CCc1cc(F)c(N[C@@H](CN)c2nc(O)ncc2OCCl)cn1

- 1: C1-C2-C3-C4 108°; C5-C7-N8-C9 157°; C7-N8-C9-C10 178°; N8-C9-C10-N11 -178°; C9-C10-N11-H34 -64° | 0.00
- 2: C1-C2-C3-C4 -103°; C5-C7-N8-C9 -154°; C7-N8-C9-C10 61°; N8-C9-C10-N11 57°; C9-C10-N11-H34 -165° | 5.04
- 3: C1-C2-C3-C4 105°; C5-C7-N8-C9 -165°; C7-N8-C9-C10 160°; N8-C9-C10-N11 -55°; C9-C10-N11-H34 165°; hydrogen bond N8-H···N11 2.27 Å | 9.38
- 4: C1-C2-C3-C4 -99°; C5-C7-N8-C9 -154°; C7-N8-C9-C10 72°; N8-C9-C10-N11 -174°; C9-C10-N11-H34 57° | 11.72
- 5: C1-C2-C3-C4 100°; C5-C7-N8-C9 -142°; C7-N8-C9-C10 90°; N8-C9-C10-N11 -56°; C9-C10-N11-H34 -69° | 16.58